**Conformers, calculated (gas phase, atoms numbered as in the SMILES, hydrogens last, ±0.4 kJ/mol)**

CCCCO[C@]1(Br)CC[C@H]1C(=O)OC

conformer	shape	ΔE (kJ/mol)
1	C1-C2-C3-C4 65°; C2-C3-C4-O5 65°; C3-C4-O5-C6 -160°; C4-O5-C6-Br7 -64°; C9-C10-C11-O12 -179°	0.0
2	C1-C2-C3-C4 -179°; C2-C3-C4-O5 64°; C3-C4-O5-C6 -178°; C4-O5-C6-Br7 70°; C9-C10-C11-O12 -9°	1.3
3	C1-C2-C3-C4 -178°; C2-C3-C4-O5 -63°; C3-C4-O5-C6 170°; C4-O5-C6-Br7 69°; C9-C10-C11-O12 -9°	1.4
4	C1-C2-C3-C4 62°; C2-C3-C4-O5 174°; C3-C4-O5-C6 179°; C4-O5-C6-Br7 -70°; C9-C10-C11-O12 179°	3.0
5	C1-C2-C3-C4 -67°; C2-C3-C4-O5 77°; C3-C4-O5-C6 -171°; C4-O5-C6-Br7 -67°; C9-C10-C11-O12 180°	5.2

CCCCO[C@]1(Br)CC[C@@H]1C(=O)OC

conformer	shape	ΔE (kJ/mol)
1	C1-C2-C3-C4 178°; C2-C3-C4-O5 -65°; C3-C4-O5-C6 166°; C4-O5-C6-Br7 72°; C9-C10-C11-O12 -19°	0.0
2	C1-C2-C3-C4 -54°; C2-C3-C4-O5 -54°; C3-C4-O5-C6 177°; C4-O5-C6-Br7 76°; C9-C10-C11-O12 -18°	0.4
3	C1-C2-C3-C4 -178°; C2-C3-C4-O5 -178°; C3-C4-O5-C6 -154°; C4-O5-C6-Br7 -60°; C9-C10-C11-O12 163°	4.9
4	C1-C2-C3-C4 -72°; C2-C3-C4-O5 74°; C3-C4-O5-C6 -174°; C4-O5-C6-Br7 -60°; C9-C10-C11-O12 -19°	5.1

O=S(=O)(N[C@H]1CCc2scnc21)[C@H]1SCN[C@H]2CCCC[C@@H]12

conformer	shape	ΔE (kJ/mol)
1	O1-S2-N4-C5 -169°; S2-N4-C5-C6 146°; O1-S2-C13-S14 -45°; S2 on C13 equatorial; C18 on C17 equatorial; C21 on C22 axial; N16 on C17 axial; C13 on C22 equatorial	0.0
2	O1-S2-N4-C5 -39°; S2-N4-C5-C6 100°; O1-S2-C13-S14 -176°; S2 on C13 equatorial; C18 on C17 equatorial; C21 on C22 axial; N16 on C17 axial; C13 on C22 equatorial	8.4
3	O1-S2-N4-C5 -41°; S2-N4-C5-C6 84°; O1-S2-C13-S14 -177°; S2 on C13 equatorial; C18 on C17 equatorial; C21 on C22 axial; N16 on C17 axial; C13 on C22 equatorial	9.5
4	O1-S2-N4-C5 146°; S2-N4-C5-C6 129°; O1-S2-C13-S14 -178°; S2 on C13 equatorial; C18 on C17 equatorial; C21 on C22 axial; N16 on C17 axial; C13 on C22 equatorial	15.3
5	O1-S2-N4-C5 -158°; S2-N4-C5-C6 88°; O1-S2-C13-S14 -159°; S2 on C13 equatorial; C18 on C17 equatorial; C21 on C22 axial; N16 on C17 axial; C13 on C22 equatorial	15.3

O=S(=O)(N[C@H]1CCc2scnc21)[C@H]1SCN[C@@H]2CCCC[C@@H]21

conformer	shape	ΔE (kJ/mol)
1	O1-S2-N4-C5 -37°; S2-N4-C5-C6 149°; O1-S2-C13-S14 170°; S2 on C13 axial; C18 on C17 equatorial; C21 on C22 axial; N16 on C17 axial; C13 on C22 equatorial	0.0
2	O1-S2-N4-C5 -37°; S2-N4-C5-C6 86°; O1-S2-C13-S14 172°; S2 on C13 axial; C18 on C17 equatorial; C21 on C22 axial; N16 on C17 axial; C13 on C22 equatorial	8.5
3	O1-S2-N4-C5 -37°; S2-N4-C5-C6 89°; O1-S2-C13-S14 172°; S2 on C13 axial; C18 on C17 equatorial; C21 on C22 axial; N16 on C17 axial; C13 on C22 equatorial	8.5
4	O1-S2-N4-C5 -14°; S2-N4-C5-C6 100°; O1-S2-C13-S14 -65°; S2 on C13 axial; C18 on C17 equatorial; C21 on C22 axial; N16 on C17 axial; C13 on C22 equatorial	14.3

O=C(O)[C@H]1N[C@H](OC(F)(F)F)C[C@H]1F

conformer	shape	ΔE (kJ/mol)
1	O1-C2-O3-H15 -2°; O1-C2-C4-N5 -5°; N5-C6-O7-C8 90°; C6-O7-C8-F9 -175°	0.0
2	O1-C2-O3-H15 -2°; O1-C2-C4-N5 -4°; N5-C6-O7-C8 142°; C6-O7-C8-F9 -63°	3.8
3	O1-C2-O3-H15 -2°; O1-C2-C4-N5 11°; N5-C6-O7-C8 150°; C6-O7-C8-F9 56°	5.4
4	O1-C2-O3-H15 1°; O1-C2-C4-N5 172°; N5-C6-O7-C8 89°; C6-O7-C8-F9 -52°	8.2
5	O1-C2-O3-H15 -3°; O1-C2-C4-N5 -25°; N5-C6-O7-C8 148°; C6-O7-C8-F9 176°	10.2

O=C(O)[C@H]1N[C@H](OC(F)(F)F)C[C@@H]1F

conformer	shape	ΔE (kJ/mol)
1	O1-C2-O3-H15 179°; O1-C2-C4-N5 -179°; N5-C6-O7-C8 146°; C6-O7-C8-F9 177°; hydrogen bond O3-H···N5 1.93 Å	0.0
2	O1-C2-O3-H15 1°; O1-C2-C4-N5 -121°; N5-C6-O7-C8 150°; C6-O7-C8-F9 -63°	1.8
3	O1-C2-O3-H15 1°; O1-C2-C4-N5 16°; N5-C6-O7-C8 148°; C6-O7-C8-F9 56°	4.1
4	O1-C2-O3-H15 -2°; O1-C2-C4-N5 105°; N5-C6-O7-C8 147°; C6-O7-C8-F9 177°	6.7